Computed heats of reaction (isolated molecules, 298.15 K, machine-learned potential, ±0.03 eV):

reaction: type; reaction enthalpy (eV)
- O=[N+]([O-])CC(CO)C(F)F + ClCl → O=[N+]([O-])CC(Cl)(CO)C(F)F + Cl: chlorination of a saturated carbon; -1.152
- O=[N+]([O-])CC(CO)C(F)F → O=CC(C[N+](=O)[O-])C(F)F + [H][H]: loss of hydrogen from the alcohol; 0.876
- CCC1NC(=O)NC1=O + C → CC + CC1NC(=O)NC1=O: exchange of groups with methane; 0.135
- CCC1NC(=O)NC1=O + ClCl → O=C1NC(=O)C(CCCl)N1 + Cl: chlorination of a saturated carbon; -1.221
- CC(=O)NCCC(C)C(F)(F)F + O → CC(=O)O + CC(CCN)C(F)(F)F: hydrolysis of the C(=O)-N bond; 0.246
- CC(=O)NCCC(C)C(F)(F)F + ClCl → CC(=O)NCC(Cl)C(C)C(F)(F)F + Cl: chlorination of a saturated carbon; -1.230
- CC(=O)C1CCCS1 + ClCl → O=C(CCl)C1CCCS1 + Cl: chlorination of a saturated carbon; -1.075
- CC(=O)C1CCCS1 + C → CC + O=CC1CCCS1: exchange of groups with methane; 0.431
- O=[N+]([O-])CCO + C → CCO + C[N+](=O)[O-]: exchange of groups with methane; 0.232
- O=[N+]([O-])CCO + ClCl → O=[N+]([O-])CC(O)Cl + Cl: chlorination of a saturated carbon; -1.343
- OCn1nnc(O)n1 + ClCl → Oc1nnn(C(O)Cl)n1 + Cl: chlorination of a saturated carbon; -1.234
- OCn1nnc(O)n1 → O=Cn1nnc(O)n1 + [H][H]: loss of hydrogen from the alcohol; 0.784
- CS(=O)(=O)CNC(=O)CCN + O → CS(=O)(=O)CN + NCCC(=O)O: hydrolysis of the C(=O)-N bond; 0.320
- CS(=O)(=O)CNC(=O)CCN + C → CC(=O)NCS(C)(=O)=O + CCN: exchange of groups with methane; 0.268
- CC(C)(C)C=CCCc1ccccc1 + BrBr → CC(C)(C)C(Br)C(Br)CCc1ccccc1: addition of bromine to the C=C bond; -1.158
- CC(C)(C)C=CCCc1ccccc1 + Br → CC(C)(C)C(Br)CCCc1ccccc1: addition of hydrogen bromide to the C=C bond; -0.704